Calculated reaction energies (isolated molecules, 298.15 K, machine-learned potential, ±3 kJ/mol)

| reaction | ΔH (kJ/mol) | Gibbs energy of reaction (kJ/mol) |
| --- | --- | --- |
| NCc1ccc2nc(C3CC3)[nH]c2c1 + O[N+](=O)[O-] -> NCc1ccc2nc(C3CC3)[nH]c2c1[N+](=O)[O-] + O | -131.2 | -121.6 |
| NCc1ccc2nc(C3CC3)[nH]c2c1 + ClCl -> NC(Cl)c1ccc2nc(C3CC3)[nH]c2c1 + Cl | -143.9 | -138.7 |
| NCc1ccc2nc(C3CC3)[nH]c2c1 + O[N+](=O)[O-] -> NCc1cc([N+](=O)[O-])c2nc(C3CC3)[nH]c2c1 + O | -112.2 | -106.3 |
| NCc1ccc2nc(C3CC3)[nH]c2c1 + ClCl -> NCc1ccc2nc(C3(Cl)CC3)[nH]c2c1 + Cl | -121.9 | -117.7 |
| NCc1ccc2nc(C3CC3)[nH]c2c1 + [H][H] -> CCCc1nc2ccc(CN)cc2[nH]1 | -147.1 | -114.1 |
| NCc1ccc2nc(C3CC3)[nH]c2c1 + C -> CN + Cc1ccc2nc(C3CC3)[nH]c2c1 | 17.8 | 7.7 |
| NCc1ccc2nc(C3CC3)[nH]c2c1 + [H][H] -> CC(C)c1nc2ccc(CN)cc2[nH]1 | -151.3 | -118.0 |
| NCc1ccc2nc(C3CC3)[nH]c2c1 + ClCl -> NCc1cc2[nH]c(C3CC3)nc2cc1Cl + Cl | -125.6 | -121.6 |
| O=CCC(=O)OCBr + CN -> CN=CCC(=O)OCBr + O | -28.0 | -20.9 |
| O=CCC(=O)OCBr + C#N -> N#CC(O)CC(=O)OCBr | -60.4 | -12.4 |
| O=CCC(=O)OCBr + CO -> COC(O)CC(=O)OCBr | -65.1 | -6.8 |
| O=CCC(=O)OCBr + C -> CC(=O)OCBr + CC=O | 3.7 | -7.6 |
| O=CCC(=O)OCBr + O -> O=CCC(=O)O + OCBr | 2.3 | -4.4 |
| O=CCC(=O)OCBr + ClCl -> O=CC(Cl)C(=O)OCBr + Cl | -92.6 | -89.5 |
| O=CCC(=O)OCBr + N -> NCOC(=O)CC=O + Br | -12.4 | -11.2 |
| O=CCC(=O)OCBr + Cl -> O=CCC(=O)OCCl + Br | 6.1 | 5.8 |
| C=COC(C=C)CN + [H][H] -> C=CC(CN)OCC | -116.1 | -84.1 |
| C=COC(C=C)CN + C -> C=COC(C)C=C + CN | 21.9 | 12.2 |
| C=COC(C=C)CN + [H][H] -> C=COC(CC)CN | -126.0 | -91.1 |
| C=COC(C=C)CN + O -> C=CC(CN)OCCO | -28.2 | 15.6 |
| C=COC(C=C)CN + C=CC=C -> C=CC(CN)OC1CC=CCC1 | -158.2 | -97.7 |
| C=COC(C=C)CN + Cl -> C=CC(CN)OC(C)Cl | -75.6 | -32.7 |
| C=COC(C=C)CN + BrBr -> C=CC(CN)OC(Br)CBr | -121.6 | -75.1 |
| C=COC(C=C)CN + Cl -> C=CC(CN)OCCCl | -47.1 | -5.6 |
| O=C(C=CCCl)OO + Br -> O=C(OO)C(Br)CCCl | -54.2 | -8.0 |
| O=C(C=CCCl)OO + C=CC=C -> O=C(OO)C1CC=CCC1CCl | -168.9 | -105.7 |
| O=C(C=CCCl)OO + O -> O=C(C=CCO)OO + Cl | 19.9 | 21.7 |
| O=C(C=CCCl)OO + [H][H] -> O=C(O)C=CCCl + O | -327.5 | -338.2 |
| O=C(C=CCCl)OO + Cl -> O=C(CC(Cl)CCl)OO | -59.4 | -13.9 |
| O=C(C=CCCl)OO + [H][H] -> O=C(CCCCl)OO | -124.8 | -87.5 |
| O=C(C=CCCl)OO + BrBr -> O=C(OO)C(Br)C(Br)CCl | -88.7 | -39.5 |
| O=C(C=CCCl)OO + O -> O=C(OO)C(O)CCCl | -37.7 | 9.6 |
| CC(CCc1ccccc1)CN(C)C + ClCl -> CC(CCc1ccccc1)C(Cl)N(C)C + Cl | -149.0 | -147.2 |
| CC(CCc1ccccc1)CN(C)C + ClCl -> CC(CCc1ccccc1)CN(C)CCl + Cl | -148.5 | -145.3 |
| CC(CCc1ccccc1)CN(C)C + ClCl -> CC(CCc1ccc(Cl)cc1)CN(C)C + Cl | -126.3 | -122.7 |
| CC(CCc1ccccc1)CN(C)C + ClCl -> CC(CCc1ccccc1Cl)CN(C)C + Cl | -127.7 | -122.8 |
| CC(CCc1ccccc1)CN(C)C + O[N+](=O)[O-] -> CC(CCc1cccc([N+](=O)[O-])c1)CN(C)C + O | -130.6 | -122.9 |
| CC(CCc1ccccc1)CN(C)C + C -> CCC(C)CN(C)C + Cc1ccccc1 | 14.6 | -0.5 |
| CC(CCc1ccccc1)CN(C)C + O[N+](=O)[O-] -> CC(CCc1ccc([N+](=O)[O-])cc1)CN(C)C + O | -133.5 | -126.0 |
| O=[N+]([O-])c1ccc(C=CCl)cc1 + 3 [H][H] -> Nc1ccc(C=CCl)cc1 + 2 O | -460.2 | -446.8 |
| O=[N+]([O-])c1ccc(C=CCl)cc1 + O -> O=[N+]([O-])c1ccc(CC(O)Cl)cc1 | -52.7 | -4.2 |
| O=[N+]([O-])c1ccc(C=CCl)cc1 + ClCl -> O=[N+]([O-])c1ccc(C=CCl)cc1Cl + Cl | -91.8 | -89.2 |
| O=[N+]([O-])c1ccc(C=CCl)cc1 + O -> O=[N+]([O-])c1ccc(C(O)CCl)cc1 | -42.7 | 6.5 |
| O=[N+]([O-])c1ccc(C=CCl)cc1 + Cl -> O=[N+]([O-])c1ccc(C(Cl)CCl)cc1 | -51.7 | -4.7 |
| O=[N+]([O-])c1ccc(C=CCl)cc1 + BrBr -> O=[N+]([O-])c1ccc(C(Br)C(Cl)Br)cc1 | -87.3 | -35.3 |
| O=[N+]([O-])c1ccc(C=CCl)cc1 + [H][H] -> O=[N+]([O-])c1ccc(CCCl)cc1 | -118.9 | -82.5 |
| O=[N+]([O-])c1ccc(C=CCl)cc1 + ClCl -> O=[N+]([O-])c1ccc(C=CCl)c(Cl)c1 + Cl | -114.6 | -111.1 |
| COC1CCCCCC1 + ClCl -> COC1CCCCCC1Cl + Cl | -131.2 | -128.1 |
| COC1CCCCCC1 + ClCl -> COC1(Cl)CCCCCC1 + Cl | -151.4 | -146.3 |
| C[Si](C)(C)C=C[SiH3] + [H][H] -> C[Si](C)(C)CC[SiH3] | -119.7 | -83.8 |
| C[Si](C)(C)C=C[SiH3] + O -> C[Si](C)(C)CC(O)[SiH3] | -20.0 | 28.2 |
| C[Si](C)(C)C=C[SiH3] + O -> C[Si](C)(C)C(O)C[SiH3] | -21.5 | 25.4 |
| C[Si](C)(C)C=C[SiH3] + Cl -> C[Si](C)(C)CC([SiH3])Cl | -54.7 | -7.7 |
| C[Si](C)(C)C=C[SiH3] + ClCl -> C[Si](C)(C=C[SiH3])CCl + Cl | -106.8 | -104.6 |
| C[Si](C)(C)C=C[SiH3] + C=CC=C -> C[Si](C)(C)C1CC=CCC1[SiH3] | -142.5 | -76.8 |
| C[Si](C)(C)C=C[SiH3] + Br -> C[Si](C)(C)CC([SiH3])Br | -66.4 | -18.6 |
| C[Si](C)(C)C=C[SiH3] + BrBr -> C[Si](C)(C)C(Br)C([SiH3])Br | -111.4 | -60.1 |